Electron affinities of radicals, computed (isolated molecules, 298.15 K, from a machine-learned potential, ±1.9 kJ/mol)

radical: anion; electron affinity (kJ/mol)
- C[C](C)C=O: C[C-](C)C=O; 142
- O=NOC=CC[S]: O=NOC=CC[S-]; 229
- [C]#CCC(O)=CC(=C)C: [C-]#CCC(O)=CC(=C)C; 347
- C#CCC([O])=CC(=C)C: C#CCC([O-])=CC(=C)C; 195